Calculated reaction enthalpies from bond strengths (gas phase, 298.15 K, bond dissociation enthalpies in kcal/mol, ±0.5 kcal/mol)

CC(=O)CC=CCO + bromine, BrBr -> CC(=O)CC=C(Br)CO + hydrogen bromide, Br; broken C-H in CC(=O)CC=CCO 107.6, Br-Br in bromine, BrBr 46.0; formed C-Br in CC(=O)CC=C(Br)CO 79.0, H-Br in hydrogen bromide, Br 87.2; ΔH 153.6 - 166.2 = -12.6 kcal/mol

CC(=O)NC=CC(=O)O + hydrogen bromide, Br -> CC(=O)NC=CBr + formic acid, O=CO; broken C-C in CC(=O)NC=CC(=O)O 112.9, Br-H in hydrogen bromide, Br 87.2; formed C-Br in CC(=O)NC=CBr 83.4, C-H in formic acid, O=CO 98.4; ΔH 200.1 - 181.8 = 18.3 kcal/mol